**Calculated bond strengths (isolated molecules, 298.15 K, from a machine-learned potential, ±2 kJ/mol)**

O=C(O)c1nccc(O)n1:

{"bond": "C-O", "radicals_formed": "O=C(O)c1n[c]ccn1 + [OH]", "bond_dissociation_enthalpy_kj_per_mol": 492.9}
{"bond": "C-H", "radicals_formed": "O=C(O)c1nc[c]c(O)n1 + [H]", "bond_dissociation_enthalpy_kj_per_mol": 488.7}
{"bond": "O-H", "radicals_formed": "[O]C(=O)c1nccc(O)n1 + [H]", "bond_dissociation_enthalpy_kj_per_mol": 464.8}
{"bond": "C-O", "radicals_formed": "O=[C]c1nccc(O)n1 + [OH]", "bond_dissociation_enthalpy_kj_per_mol": 462.8}
{"bond": "C-H", "radicals_formed": "O=C(O)c1n[c]cc(O)n1 + [H]", "bond_dissociation_enthalpy_kj_per_mol": 458.9}
{"bond": "O-H", "radicals_formed": "[O]c1ccnc(C(=O)O)n1 + [H]", "bond_dissociation_enthalpy_kj_per_mol": 443.3}
{"bond": "C-C", "radicals_formed": "O=[C]O + Oc1ccn[c]n1", "bond_dissociation_enthalpy_kj_per_mol": 417.1}

O=Cc1ccnc(-c2ccccc2)n1:

{"bond": "C-C", "radicals_formed": "O=Cc1ccn[c]n1 + [c]1ccccc1", "bond_dissociation_enthalpy_kj_per_mol": 495.1}
{"bond": "C-H", "radicals_formed": "O=Cc1[c]cnc(-c2ccccc2)n1 + [H]", "bond_dissociation_enthalpy_kj_per_mol": 488.6}
{"bond": "C-H", "radicals_formed": "O=Cc1ccnc(-c2[c]cccc2)n1 + [H]", "bond_dissociation_enthalpy_kj_per_mol": 476.2}
{"bond": "C-H", "radicals_formed": "O=Cc1ccnc(-c2cc[c]cc2)n1 + [H]", "bond_dissociation_enthalpy_kj_per_mol": 472.1}
{"bond": "C-H", "radicals_formed": "O=Cc1ccnc(-c2c[c]ccc2)n1 + [H]", "bond_dissociation_enthalpy_kj_per_mol": 472.0}
{"bond": "C-H", "radicals_formed": "O=Cc1c[c]nc(-c2ccccc2)n1 + [H]", "bond_dissociation_enthalpy_kj_per_mol": 446.4}
{"bond": "C-H", "radicals_formed": "O=[C]c1ccnc(-c2ccccc2)n1 + [H]", "bond_dissociation_enthalpy_kj_per_mol": 391.9}
{"bond": "C-C", "radicals_formed": "[CH]=O + [c]1ccnc(-c2ccccc2)n1", "bond_dissociation_enthalpy_kj_per_mol": 382.0}

O=Cc1ccnc(CO)n1:

{"bond": "C-H", "radicals_formed": "O=Cc1[c]cnc(CO)n1 + [H]", "bond_dissociation_enthalpy_kj_per_mol": 489.7}
{"bond": "O-H", "radicals_formed": "[O]Cc1nccc(C=O)n1 + [H]", "bond_dissociation_enthalpy_kj_per_mol": 456.5}
{"bond": "C-H", "radicals_formed": "O=Cc1c[c]nc(CO)n1 + [H]", "bond_dissociation_enthalpy_kj_per_mol": 450.8}
{"bond": "C-C", "radicals_formed": "O=Cc1ccn[c]n1 + [CH2]O", "bond_dissociation_enthalpy_kj_per_mol": 420.2}
{"bond": "C-H", "radicals_formed": "O=[C]c1ccnc(CO)n1 + [H]", "bond_dissociation_enthalpy_kj_per_mol": 393.0}
{"bond": "C-C", "radicals_formed": "[CH]=O + OCc1n[c]ccn1", "bond_dissociation_enthalpy_kj_per_mol": 383.3}
{"bond": "C-O", "radicals_formed": "[CH2]c1nccc(C=O)n1 + [OH]", "bond_dissociation_enthalpy_kj_per_mol": 356.5}
{"bond": "C-H", "radicals_formed": "O=Cc1ccnc([CH]O)n1 + [H]", "bond_dissociation_enthalpy_kj_per_mol": 331.9}

O=Cc1ccnc(Cl)n1:

{"bond": "C-H", "radicals_formed": "O=Cc1[c]cnc(Cl)n1 + [H]", "bond_dissociation_enthalpy_kj_per_mol": 491.1}
{"bond": "C-H", "radicals_formed": "O=Cc1c[c]nc(Cl)n1 + [H]", "bond_dissociation_enthalpy_kj_per_mol": 452.6}
{"bond": "C-H", "radicals_formed": "O=[C]c1ccnc(Cl)n1 + [H]", "bond_dissociation_enthalpy_kj_per_mol": 394.2}
{"bond": "C-Cl", "radicals_formed": "O=Cc1ccn[c]n1 + [Cl]", "bond_dissociation_enthalpy_kj_per_mol": 390.9}
{"bond": "C-C", "radicals_formed": "[CH]=O + Clc1n[c]ccn1", "bond_dissociation_enthalpy_kj_per_mol": 385.1}

O=Cc1ccnc(F)n1:

{"bond": "C-F", "radicals_formed": "O=Cc1ccn[c]n1 + [F]", "bond_dissociation_enthalpy_kj_per_mol": 541.0}
{"bond": "C-H", "radicals_formed": "O=Cc1[c]cnc(F)n1 + [H]", "bond_dissociation_enthalpy_kj_per_mol": 493.6}
{"bond": "C-H", "radicals_formed": "O=Cc1c[c]nc(F)n1 + [H]", "bond_dissociation_enthalpy_kj_per_mol": 454.8}
{"bond": "C-H", "radicals_formed": "O=[C]c1ccnc(F)n1 + [H]", "bond_dissociation_enthalpy_kj_per_mol": 394.0}
{"bond": "C-C", "radicals_formed": "[CH]=O + Fc1n[c]ccn1", "bond_dissociation_enthalpy_kj_per_mol": 386.5}

O=Cc1ccnc(O)n1:

{"bond": "C-O", "radicals_formed": "O=Cc1ccn[c]n1 + [OH]", "bond_dissociation_enthalpy_kj_per_mol": 495.7}
{"bond": "C-H", "radicals_formed": "O=Cc1[c]cnc(O)n1 + [H]", "bond_dissociation_enthalpy_kj_per_mol": 493.1}
{"bond": "C-H", "radicals_formed": "O=Cc1c[c]nc(O)n1 + [H]", "bond_dissociation_enthalpy_kj_per_mol": 451.8}
{"bond": "O-H", "radicals_formed": "[O]c1nccc(C=O)n1 + [H]", "bond_dissociation_enthalpy_kj_per_mol": 436.8}
{"bond": "C-H", "radicals_formed": "O=[C]c1ccnc(O)n1 + [H]", "bond_dissociation_enthalpy_kj_per_mol": 393.1}
{"bond": "C-C", "radicals_formed": "[CH]=O + Oc1n[c]ccn1", "bond_dissociation_enthalpy_kj_per_mol": 384.7}